Computed bond lengths and angles (isolated molecules, atoms numbered as in the SMILES, hydrogens last)

**CC(=O)[C@@H]1C[C@@H]2CCN[C@H]2C1**

bond     length (Å)
C1-C2    1.508
C2=O3    1.212
C2-C4    1.514
C4-C5    1.577
C5-C6    1.517
C6-C7    1.518
C7-C8    1.555
C8-N9    1.491
N9-C10   1.452
C10-C11  1.515
C11-C4   1.551
C10-C6   1.511
C1-H12   1.091
C1-H13   1.090
C1-H14   1.085
C4-H15   1.091
C5-H16   1.088
C5-H17   1.093
C6-H18   1.095
C7-H19   1.088
C7-H20   1.091
C8-H21   1.089
C8-H22   1.092
N9-H23   1.010
C10-H24  1.103
C11-H25  1.087
C11-H26  1.090

angle       value (degrees)
C1-C2-O3    121.6
C1-C2-C4    115.9
O3-C2-C4    122.5
C2-C4-C5    108.6
C2-C4-C11   113.5
C5-C4-C11   106.7
C4-C5-C6    102.0
C5-C6-C7    126.8
C5-C6-C10   102.4
C7-C6-C10   101.5
C6-C7-C8    101.6
C7-C8-N9    106.2
C8-N9-C10   105.0
N9-C10-C11  122.8

**CC(=O)[C@@H]1C[C@H]2CCN[C@@H]2C1**

bond     length (Å)
C1-C2    1.509
C2=O3    1.211
C2-C4    1.516
C4-C5    1.555
C5-C6    1.518
C6-C7    1.517
C7-C8    1.553
C8-N9    1.493
N9-C10   1.451
C10-C11  1.516
C11-C4   1.571
C10-C6   1.511
C1-H12   1.091
C1-H13   1.085
C1-H14   1.090
C4-H15   1.092
C5-H16   1.087
C5-H17   1.091
C6-H18   1.096
C7-H19   1.088
C7-H20   1.091
C8-H21   1.089
C8-H22   1.092
N9-H23   1.010
C10-H24  1.103
C11-H25  1.092
C11-H26  1.089

angle       value (degrees)
C1-C2-O3    121.5
C1-C2-C4    115.9
O3-C2-C4    122.6
C2-C4-C5    113.7
C2-C4-C11   109.6
C5-C4-C11   106.8
C4-C5-C6    102.5
C5-C6-C7    127.4
C5-C6-C10   102.5
C7-C6-C10   101.3
C6-C7-C8    101.3
C7-C8-N9    106.4
C8-N9-C10   105.4
N9-C10-C11  122.4

**CC(=O)[C@@H]1C[C@H]2CCNC[C@H]21**

bond     length (Å)
C1-C2    1.508
C2=O3    1.213
C2-C4    1.502
C4-C5    1.557
C5-C6    1.546
C6-C7    1.530
C7-C8    1.520
C8-N9    1.459
N9-C10   1.458
C10-C11  1.511
C11-C4   1.536
C11-C6   1.552
C1-H12   1.091
C1-H13   1.090
C1-H14   1.085
C4-H15   1.092
C5-H16   1.090
C5-H17   1.089
C6-H18   1.090
C7-H19   1.091
C7-H20   1.092
C8-H21   1.089
C8-H22   1.102
N9-H23   1.010
C10-H24  1.091
C10-H25  1.101
C11-H26  1.090

angle       value (degrees)
C1-C2-O3    121.9
C1-C2-C4    116.0
O3-C2-C4    122.0
C2-C4-C5    116.8
C2-C4-C11   118.5
C5-C4-C11   88.0
C4-C5-C6    87.7
C5-C6-C7    112.3
C5-C6-C11   87.8
C7-C6-C11   112.3
C6-C7-C8    111.7
C7-C8-N9    108.4
C8-N9-C10   110.6
N9-C10-C11  110.2

**CC(=O)[C@@H]1C[C@@H]2CCNC[C@H]2S1**

bond     length (Å)
C1-C2    1.505
C2=O3    1.210
C2-C4    1.523
C4-C5    1.532
C5-C6    1.519
C6-C7    1.519
C7-C8    1.533
C8-N9    1.461
N9-C10   1.460
C10-C11  1.523
C11-S12  1.813
S12-C4   1.850
C11-C6   1.521
C1-H13   1.085
C1-H14   1.091
C1-H15   1.090
C4-H16   1.090
C5-H17   1.091
C5-H18   1.090
C6-H19   1.097
C7-H20   1.094
C7-H21   1.092
C8-H22   1.089
C8-H23   1.094
N9-H24   1.012
C10-H25  1.093
C10-H26  1.089
C11-H27  1.094

angle       value (degrees)
C1-C2-O3    122.2
C1-C2-C4    116.0
O3-C2-C4    121.8
C2-C4-C5    113.8
C2-C4-S12   107.5
C5-C4-S12   107.3
C4-C5-C6    107.7
C5-C6-C7    117.6
C5-C6-C11   105.2
C7-C6-C11   109.3
C6-C7-C8    108.7
C7-C8-N9    114.6
C8-N9-C10   113.0
N9-C10-C11  111.0